Calculated conformers (gas phase, atoms numbered as in the SMILES, hydrogens last, ±0.4 kJ/mol)

O=C(/C=C\[C@@H](O)CCO)C(F)(F)F

| conformer | shape | energy above the lowest (kJ/mol) |
| --- | --- | --- |
| 1 | O1-C2-C3-C4 10°; C3-C4-C5-O6 158°; C4-C5-O6-H17 170°; C4-C5-C7-C8 166°; C5-C7-C8-O9 58°; hydrogen bond O6-H···O9 1.97 Å | 0.0 |
| 2 | O1-C2-C3-C4 12°; C3-C4-C5-O6 150°; C4-C5-O6-H17 81°; C4-C5-C7-C8 -49°; C5-C7-C8-O9 -54°; hydrogen bond O6-H···O9 1.98 Å | 5.5 |
| 3 | O1-C2-C3-C4 21°; C3-C4-C5-O6 135°; C4-C5-O6-H17 -71°; C4-C5-C7-C8 70°; C5-C7-C8-O9 67°; hydrogen bond O9-H···O1 2.01 Å | 6.5 |
| 4 | O1-C2-C3-C4 9°; C3-C4-C5-O6 158°; C4-C5-O6-H17 -161°; C4-C5-C7-C8 -177°; C5-C7-C8-O9 -49° | 7.3 |
| 5 | O1-C2-C3-C4 11°; C3-C4-C5-O6 159°; C4-C5-O6-H17 -88°; C4-C5-C7-C8 168°; C5-C7-C8-O9 -56° | 8.6 |

O=C(/C=C\[C@@H](O)CCO)C1CC1

| conformer | shape | energy above the lowest (kJ/mol) |
| --- | --- | --- |
| 1 | O1-C2-C3-C4 14°; C3-C4-C5-O6 156°; C4-C5-O6-H16 168°; C4-C5-C7-C8 168°; C5-C7-C8-O9 60°; hydrogen bond O6-H···O9 1.97 Å | 0.0 |
| 2 | O1-C2-C3-C4 14°; C3-C4-C5-O6 156°; C4-C5-O6-H16 169°; C4-C5-C7-C8 173°; C5-C7-C8-O9 61°; hydrogen bond O6-H···O9 1.99 Å | 1.5 |
| 3 | O1-C2-C3-C4 -19°; C3-C4-C5-O6 70°; C4-C5-O6-H16 -68°; C4-C5-C7-C8 73°; C5-C7-C8-O9 -67°; hydrogen bond O6-H···O1 1.93 Å | 7.1 |
| 4 | O1-C2-C3-C4 -6°; C3-C4-C5-O6 -41°; C4-C5-O6-H16 61°; C4-C5-C7-C8 52°; C5-C7-C8-O9 52°; hydrogen bond O6-H···O1 1.80 Å | 8.8 |
| 5 | O1-C2-C3-C4 32°; C3-C4-C5-O6 123°; C4-C5-O6-H16 75°; C4-C5-C7-C8 86°; C5-C7-C8-O9 -63°; hydrogen bond O9-H···O1 1.91 Å | 9.7 |

O=C(/C=C/[C@@H](O)CCO)Oc1ccccc1

| conformer | shape | energy above the lowest (kJ/mol) |
| --- | --- | --- |
| 1 | O1-C2-C3-C4 -179°; C3-C4-C5-O6 -4°; C4-C5-O6-H20 167°; C4-C5-C7-C8 173°; C5-C7-C8-O9 61°; hydrogen bond O6-H···O9 1.97 Å | 0.0 |
| 2 | O1-C2-C3-C4 2°; C3-C4-C5-O6 3°; C4-C5-O6-H20 61°; C4-C5-C7-C8 173°; C5-C7-C8-O9 69°; hydrogen bond O9-H···O6 2.07 Å | 1.6 |
| 3 | O1-C2-C3-C4 0°; C3-C4-C5-O6 131°; C4-C5-O6-H20 161°; C4-C5-C7-C8 171°; C5-C7-C8-O9 63°; hydrogen bond O6-H···O9 1.94 Å | 2.5 |
| 4 | O1-C2-C3-C4 0°; C3-C4-C5-O6 132°; C4-C5-O6-H20 164°; C4-C5-C7-C8 176°; C5-C7-C8-O9 63°; hydrogen bond O6-H···O9 1.97 Å | 3.3 |
| 5 | O1-C2-C3-C4 178°; C3-C4-C5-O6 3°; C4-C5-O6-H20 61°; C4-C5-C7-C8 173°; C5-C7-C8-O9 69°; hydrogen bond O9-H···O6 2.07 Å | 4.2 |